**Computed proton affinities (isolated molecules, 298.15 K, ±0.6 kcal/mol)**

Cc1ccc(N2CC2)cc1:

ion formed: atom; proton affinity (kcal/mol)
Cc1ccc([NH+]2CC2)cc1: N; 223.6

Nc1ccc(NC(=S)NCCO)cc1:

Nc1ccc(NC(=[SH+])NCCO)cc1: S; 231.9
[NH3+]c1ccc(NC(=S)NCCO)cc1: N; 213.6

C(#Cc1nccs1)C=Nc1ccccc1OCc1cccnc1:

C(#Cc1nccs1)C=Nc1ccccc1OCc1ccc[nH+]c1: N; 245.5
C(#Cc1nccs1)C=[NH+]c1ccccc1OCc1cccnc1: N; 230.1

CC(=O)Nc1cccc(C(=O)CO)c1:

CC(=O)Nc1cccc(C(=[OH+])CO)c1: O; 211.3
CC(=[OH+])Nc1cccc(C(=O)CO)c1: O; 209.4

CC(=O)NC(O)C(=O)OCCO:

CC(=[OH+])NC(O)C(=O)OCCO: O; 214.0
CC(=O)NC(O)C(=O)OCC[OH2+]: O; 211.6

CSC1Cc2nsnc2CC1(O)C(N)(N)OCc1ncns1:

CSC1Cc2nsnc2CC1(O)C(N)([NH3+])OCc1ncns1: N; 227.4
CSC1Cc2nsnc2CC1(O)C(N)(N)OCc1[nH+]cns1: N; 221.4
CSC1Cc2nsnc2CC1(O)C(N)(N)OCc1nc[nH+]s1: N; 217.9
CSC1Cc2ns[nH+]c2CC1(O)C(N)(N)OCc1ncns1: N; 212.6
CSC1Cc2[nH+]snc2CC1(O)C(N)(N)OCc1ncns1: N; 212.3

CCc1cc(CC)cc(NC(C)=O)c1:

CCc1cc(CC)cc(NC(C)=[OH+])c1: O; 215.1

ClC1CCCC(Cl)N1:

ClC1CCCC(Cl)[NH2+]1: N; 209.1

CCCCC(CCc1ccccc1)C(=O)O:

CCCCC(CCc1ccccc1)C(O)=[OH+]: O; 205.7

CC(=O)Oc1ccnc(C(C)(C)C)n1:

CC(=O)Oc1cc[nH+]c(C(C)(C)C)n1: N; 225.3
CC(=O)Oc1ccnc(C(C)(C)C)[nH+]1: N; 223.9